**Bond strengths of CC(C)(C)C1CCCCC1Cc1ccccc1 (calculated, isolated molecules, 298.15 K, some bonds left out, from a machine-learned potential, ±3 kJ/mol)**

bond: radicals formed; bond dissociation enthalpy (kJ/mol)
C-C: CC(C)(C)C1[CH]CCCC1 + benzyl radical, [CH2]c1ccccc1; 303.5
C-C: tert-butyl radical, C[C](C)C + [CH]1CCCCC1Cc1ccccc1; 331.1
C-C: methyl radical, [CH3] + C[C](C)C1CCCCC1Cc1ccccc1; 338.5
C-H: CC(C)(C)C1CCCCC1[CH]c1ccccc1 + hydrogen atom, [H]; 360.6
C-H: CC(C)(C)[C]1CCCCC1Cc1ccccc1 + hydrogen atom, [H]; 393.2
C-H: CC(C)(C)C1CCCC[C]1Cc1ccccc1 + hydrogen atom, [H]; 402.2
C-H: CC(C)(C)C1[CH]CCCC1Cc1ccccc1 + hydrogen atom, [H]; 407.1
C-H: CC(C)(C)C1C[CH]CCC1Cc1ccccc1 + hydrogen atom, [H]; 411.6
C-H: CC(C)(C)C1CCC[CH]C1Cc1ccccc1 + hydrogen atom, [H]; 414.4
C-C: [CH2]C1CCCCC1C(C)(C)C + phenyl radical, [c]1ccccc1; 426.8
C-H: [CH2]C(C)(C)C1CCCCC1Cc1ccccc1 + hydrogen atom, [H]; 428.1
C-H: CC(C)(C)C1CCCCC1Cc1[c]cccc1 + hydrogen atom, [H]; 469.8
C-H: CC(C)(C)C1CCCCC1Cc1c[c]ccc1 + hydrogen atom, [H]; 470.1
C-H: CC(C)(C)C1CCCCC1Cc1cc[c]cc1 + hydrogen atom, [H]; 472.2